# Acidities (computed, gas phase, 298.15 K, ±0.5 kcal/mol)

## CC(C)COC(=O)C(N)Cl

{"ion_formed": "CC(C)COC(=O)[C-](N)Cl", "atom": "C", "deprotonation_enthalpy_kcal_per_mol": 367.2}

## CC(=O)Nc1ccc2c(C3CC3)c[nH]c2c1

{"ion_formed": "CC(=O)Nc1ccc2c(C3CC3)c[n-]c2c1", "atom": "N", "deprotonation_enthalpy_kcal_per_mol": 343.1}
{"ion_formed": "CC(=O)[N-]c1ccc2c(C3CC3)c[nH]c2c1", "atom": "N", "deprotonation_enthalpy_kcal_per_mol": 349.8}
{"ion_formed": "[CH2-]C(=O)Nc1ccc2c(C3CC3)c[nH]c2c1", "atom": "C", "deprotonation_enthalpy_kcal_per_mol": 368.9}

## NCCNC(=O)C(N)C(F)(F)F

{"ion_formed": "NCC[N-]C(=O)C(N)C(F)(F)F", "atom": "N", "deprotonation_enthalpy_kcal_per_mol": 346.0}
{"ion_formed": "NCCNC(=O)[C-](N)C(F)(F)F", "atom": "C", "deprotonation_enthalpy_kcal_per_mol": 356.0}
{"ion_formed": "[NH-]C(C(=O)NCCN)C(F)(F)F", "atom": "N", "deprotonation_enthalpy_kcal_per_mol": 364.3}
{"ion_formed": "[NH-]CCNC(=O)C(N)C(F)(F)F", "atom": "N", "deprotonation_enthalpy_kcal_per_mol": 375.6}